Distorted molecules: calculated positions (Å), displacements from the relaxed shape (Å), forces (eV/Å, ±0.009) and work on the way back, half of force times distance (eV); atoms in the order of the SMILES, hydrogens last

## COC(=O)[C@H](CC=O)Cc1ccc([N+](=O)[O-])cc1

atom,x (Å),y (Å),z (Å),dx (Å),dy (Å),dz (Å),Fx (eV/Å),Fy (eV/Å),Fz (eV/Å),work (eV)
C1,2.063,-1.615,3.965,-0.001,0.028,-0.013,-0.754,-0.689,0.853,0.015
O2,1.228,-1.445,2.820,-0.014,-0.039,-0.008,0.739,0.962,-0.324,0.023
C3,1.894,-0.865,1.779,0.003,0.023,-0.001,-1.963,-1.585,0.072,0.021
O4,3.042,-0.597,1.758,-0.020,0.005,-0.031,1.977,0.630,0.517,0.026
C5,0.986,-0.680,0.628,0.031,-0.036,0.009,-1.312,2.032,-0.749,0.060
C6,1.731,-0.701,-0.707,0.009,0.007,-0.019,-0.569,-1.093,1.106,0.017
C7,2.257,-2.084,-0.984,-0.029,-0.009,-0.025,0.985,-0.591,0.271,0.015
O8,2.102,-3.025,-0.224,-0.017,0.000,0.010,-0.030,0.733,-0.779,0.004
C9,0.257,0.739,0.838,-0.018,0.017,0.012,2.059,0.061,-0.174,0.019
C10,-0.782,0.988,-0.207,0.005,0.001,-0.003,-0.514,0.197,0.417,0.002
C11,-0.586,1.947,-1.216,0.001,0.034,0.010,-1.067,-1.171,0.295,0.019
C12,-1.558,2.158,-2.168,0.004,0.020,0.022,-0.645,-0.861,-0.148,0.012
C13,-2.721,1.368,-2.115,0.021,-0.049,0.000,-0.006,2.063,-1.115,0.051
N14,-3.801,1.665,-3.118,-0.021,0.018,0.008,0.150,-2.646,1.829,0.018
O15,-4.825,0.993,-3.028,-0.016,0.000,0.010,0.011,0.313,0.080,0.000
O16,-3.559,2.445,-3.973,-0.007,-0.032,0.020,0.376,1.923,-1.756,0.050
C17,-2.973,0.487,-1.123,0.004,0.000,-0.011,-0.301,-0.952,1.172,0.007
C18,-2.004,0.302,-0.136,-0.012,0.022,0.024,0.489,0.013,-0.663,0.011
H19,1.394,-2.054,4.733,-0.009,0.009,0.007,0.541,0.419,-0.410,0.002
H20,2.845,-2.311,3.734,-0.013,0.031,0.005,0.394,-0.409,-0.112,0.009
H21,2.535,-0.703,4.312,0.033,0.009,-0.015,-0.266,0.243,-0.100,0.003
H22,0.174,-1.387,0.651,-0.021,0.039,0.009,-0.005,-0.537,0.019,0.010
H23,1.081,-0.427,-1.511,-0.002,0.009,0.021,-0.460,0.301,-0.587,0.004
H24,2.540,-0.005,-0.663,-0.015,-0.005,0.018,0.709,0.432,-0.152,0.008
H25,2.909,-2.192,-1.899,0.035,-0.018,-0.012,-0.612,-0.011,0.486,0.014
H26,-0.162,0.731,1.848,0.011,-0.006,0.027,-0.067,0.097,-0.172,0.003
H27,1.070,1.548,0.793,0.038,0.041,-0.001,-1.156,-1.040,0.123,0.043
H28,0.313,2.475,-1.279,-0.027,0.005,-0.012,1.219,0.741,0.072,0.015
H29,-1.411,2.848,-2.971,0.012,-0.006,0.013,-0.082,0.294,-0.225,0.003
H30,-3.915,-0.046,-1.080,-0.001,0.000,0.009,0.133,0.092,-0.102,0.001
H31,-2.176,-0.445,0.620,-0.016,-0.007,-0.012,0.029,0.039,0.255,0.002

Sum of the work: 0.484 eV. Energy above the relaxed shape: 0.483 eV

## O=C(CCF)SCO

atom,x (Å),y (Å),z (Å),dx (Å),dy (Å),dz (Å),Fx (eV/Å),Fy (eV/Å),Fz (eV/Å),work (eV)
O1,-0.986,-0.594,0.115,-0.019,0.084,-0.020,-17.986,-13.613,-2.245,0.378
C2,-0.156,0.023,0.207,-0.139,-0.040,-0.069,18.947,13.133,2.672,1.672
C3,-0.128,1.533,0.269,0.028,-0.037,-0.016,-3.703,1.072,1.533,0.084
C4,-1.245,2.126,-0.662,-0.077,0.086,0.069,2.499,-2.422,-1.901,0.266
F5,-0.764,1.859,-2.008,-0.100,0.033,-0.004,-0.182,0.104,0.673,-0.009
S6,1.612,-0.635,0.527,-0.013,-0.111,0.017,-0.050,3.411,-0.816,0.196
C7,1.157,-2.297,0.517,-0.060,0.007,-0.059,2.562,1.478,8.405,0.320
O8,0.776,-2.801,-0.541,0.020,0.015,0.089,-3.135,-3.845,-7.511,0.394
H9,0.842,1.926,0.107,0.033,-0.121,-0.008,0.681,0.521,-0.134,0.020
H10,-0.537,1.772,1.351,-0.040,-0.078,0.066,1.196,-0.381,-1.765,0.067
H11,-1.331,3.171,-0.695,0.029,0.065,-0.071,-0.406,1.292,0.762,-0.009
H12,-2.161,1.548,-0.669,-0.064,0.067,-0.029,-0.252,0.298,0.755,-0.007
H13,0.460,-2.269,1.453,-0.033,0.154,0.071,0.866,-1.220,-1.415,0.158
H14,2.145,-2.764,0.685,-0.001,0.039,-0.146,-0.507,-0.098,1.135,0.085
H15,-0.102,-2.554,-0.801,0.016,-0.121,-0.035,-0.530,0.270,-0.150,0.018

Sum of the work: 3.632 eV. Energy above the relaxed shape: 3.191 eV

## CC(=O)O[SiH2]CCC#N

atom,x (Å),y (Å),z (Å),dx (Å),dy (Å),dz (Å),Fx (eV/Å),Fy (eV/Å),Fz (eV/Å),work (eV)
C1,1.477,2.662,0.292,0.120,0.148,0.150,-6.584,-2.651,-3.711,0.870
C2,1.349,1.176,-0.286,0.132,0.053,0.093,-4.816,-0.686,-1.252,0.394
O3,0.960,0.926,-1.482,-0.115,0.116,0.054,2.518,0.613,4.168,-0.003
O4,1.050,0.217,0.744,-0.189,0.028,0.147,2.101,-0.209,-2.943,0.418
Si5,0.967,-1.471,0.104,0.022,-0.073,-0.035,-2.460,3.281,3.588,0.210
C6,-0.804,-1.613,-0.561,-0.045,0.003,0.030,6.386,5.811,-5.297,0.214
C7,-1.816,-1.136,0.172,0.102,-0.004,-0.122,-5.930,3.379,9.075,0.863
C8,-1.797,0.365,0.476,0.130,0.041,0.021,1.862,-23.952,-1.250,0.383
N9,-1.910,1.386,0.446,0.006,-0.088,-0.127,-2.242,22.873,-0.027,1.011
H10,1.439,3.183,-0.683,-0.056,-0.020,0.000,0.868,0.479,1.014,0.029
H11,2.286,2.620,0.891,0.097,0.052,0.051,2.251,1.026,2.340,-0.196
H12,0.216,2.816,0.704,-0.227,0.057,0.023,4.213,-0.471,-0.544,0.498
H13,1.894,-1.744,-0.891,-0.083,0.148,-0.108,1.396,-0.546,-1.019,0.043
H14,1.032,-2.068,1.557,0.018,0.049,0.133,0.151,-0.052,-1.633,0.109
H15,-0.786,-1.140,-1.676,0.013,-0.015,-0.113,0.063,-0.973,2.472,0.132
H16,-0.816,-2.537,-0.686,0.077,0.150,0.081,-0.864,-8.452,-1.356,0.722
H17,-1.832,-1.502,1.396,0.030,0.074,0.107,0.439,0.304,-3.058,0.146
H18,-2.873,-1.389,-0.043,0.004,0.032,0.090,0.647,0.226,-0.566,0.021

Sum of the work: 5.863 eV. Energy above the relaxed shape: 5.853 eV

## C=C[C@H](OC#N)c1ccc(Cl)cc1

atom,x (Å),y (Å),z (Å),dx (Å),dy (Å),dz (Å),Fx (eV/Å),Fy (eV/Å),Fz (eV/Å),work (eV)
C1,2.558,1.251,-1.695,0.000,0.000,0.000,-0.009,-0.015,0.014,0.000
C2,2.173,0.409,-0.740,0.000,0.000,0.000,-0.187,0.080,-0.413,0.000
C3,0.995,-0.504,-0.812,0.000,0.000,0.000,-0.423,-0.330,-0.030,0.000
O4,0.327,-0.406,-2.170,-0.074,-0.068,-0.020,5.741,5.025,1.832,0.402
C5,-0.532,-1.192,-2.401,0.000,0.000,0.000,-4.696,-4.392,-1.179,0.000
N6,-1.367,-1.961,-2.642,0.000,0.000,0.000,-0.380,-0.341,-0.088,0.000
C7,-0.044,-0.247,0.244,0.000,0.000,0.000,0.044,0.024,-0.066,0.000
C8,-0.405,1.057,0.581,0.000,0.000,0.000,0.007,0.032,0.000,0.000
C9,-1.398,1.291,1.521,0.000,0.000,0.000,0.008,-0.008,-0.013,0.000
C10,-2.028,0.208,2.124,0.000,0.000,0.000,0.001,0.013,0.007,0.000
Cl11,-3.261,0.496,3.301,0.000,0.000,0.000,0.010,-0.001,-0.011,0.000
C12,-1.686,-1.096,1.800,0.000,0.000,0.000,0.007,-0.014,-0.006,0.000
C13,-0.691,-1.317,0.855,0.000,0.000,0.000,-0.007,-0.053,-0.020,0.000
H14,3.427,1.876,-1.553,0.000,0.000,0.000,-0.002,0.002,-0.008,0.000
H15,2.022,1.330,-2.629,0.000,0.000,0.000,-0.014,-0.007,-0.011,0.000
H16,2.721,0.343,0.192,0.000,0.000,0.000,-0.053,-0.050,0.005,0.000
H17,1.325,-1.544,-0.750,0.000,0.000,0.000,-0.030,0.027,-0.030,0.000
H18,0.093,1.892,0.106,0.000,0.000,0.000,-0.011,-0.012,0.010,0.000
H19,-1.686,2.297,1.788,0.000,0.000,0.000,0.002,0.007,0.003,0.000
H20,-2.194,-1.922,2.275,0.000,0.000,0.000,0.004,0.002,0.000,0.000
H21,-0.427,-2.331,0.585,0.000,0.000,0.000,-0.012,0.015,0.006,0.000

Sum of the work: 0.402 eV. Energy above the relaxed shape: 0.363 eV

## C[S@](=O)[C@H]1C(=O)OC[C@H]1c1ccc(N)cc1

atom,x (Å),y (Å),z (Å),dx (Å),dy (Å),dz (Å),Fx (eV/Å),Fy (eV/Å),Fz (eV/Å),work (eV)
C1,1.704,-0.443,-3.471,0.018,-0.025,-0.042,1.782,0.866,-0.662,-0.019
S2,0.856,0.161,-2.081,0.039,-0.068,-0.081,-0.188,2.081,3.647,0.222
O3,1.296,1.597,-1.650,-0.040,-0.003,0.112,-0.343,-2.417,-1.449,0.071
C4,1.699,-0.918,-0.719,0.109,-0.075,0.020,-1.562,2.421,-1.623,0.192
C5,3.139,-0.463,-0.640,0.056,0.100,0.006,2.578,-6.450,-4.857,0.265
O6,4.079,-1.009,-1.363,0.137,-0.055,0.020,-3.513,2.778,2.225,0.295
O7,3.327,0.078,0.451,-0.004,-0.128,0.023,1.152,4.668,3.853,0.257
C8,2.002,0.668,1.138,-0.103,0.105,0.043,4.302,-8.119,2.213,0.600
C9,1.167,-0.578,0.644,0.067,-0.067,-0.037,-2.703,4.557,1.759,0.276
C10,-0.293,-0.107,0.985,0.057,0.059,0.104,-2.943,-0.726,-1.786,0.198
C11,-1.004,1.028,0.474,-0.119,-0.056,-0.082,6.076,1.886,0.586,0.438
C12,-2.275,1.439,0.694,-0.042,0.086,-0.052,3.827,-18.241,4.500,0.982
C13,-3.152,0.370,1.218,-0.061,-0.014,-0.051,3.070,0.099,0.684,0.112
N14,-4.485,0.610,1.472,-0.030,-0.028,0.069,0.711,5.071,-1.797,0.144
C15,-2.459,-0.972,1.627,0.104,-0.107,0.030,-12.546,5.243,-0.196,0.936
C16,-1.231,-1.053,1.506,-0.017,0.073,0.100,7.977,-0.112,-1.659,0.155
H17,1.288,0.264,-4.249,-0.057,0.079,0.018,0.502,-1.343,0.285,0.065
H18,1.451,-1.538,-3.542,0.052,-0.081,0.035,0.269,1.264,-0.367,0.051
H19,2.824,-0.232,-3.332,0.065,0.092,-0.043,-1.514,-0.646,-0.362,0.071
H20,1.420,-1.872,-1.075,0.017,-0.002,-0.027,0.550,-1.358,-0.127,-0.008
H21,2.425,0.636,2.241,0.122,0.068,0.078,-1.618,0.314,-2.254,0.176
H22,1.757,1.523,0.737,-0.056,-0.030,-0.019,-0.933,4.516,-2.041,0.022
H23,1.341,-1.309,1.361,0.029,0.093,0.082,0.577,-1.754,0.855,0.038
H24,-0.221,1.803,0.171,0.035,-0.050,0.042,-1.621,-0.688,-0.373,0.019
H25,-2.670,2.173,0.544,-0.044,-0.152,0.065,-7.036,15.010,-3.468,1.099
H26,-4.900,-0.014,2.083,0.019,-0.090,-0.013,-1.259,-0.726,1.424,-0.011
H27,-4.767,1.764,1.490,-0.077,0.152,-0.010,0.829,-4.863,0.230,0.403
H28,-3.292,-1.653,1.945,-0.081,-0.021,-0.059,1.690,-0.144,-0.172,0.062
H29,-0.938,-2.016,1.549,-0.113,0.085,-0.126,1.887,-3.185,0.932,0.301

Sum of the work: 7.409 eV. Energy above the relaxed shape: 7.279 eV